**Computed bond lengths and angles of CC(=O)NC#C[C@H]1CC[C@H](N)[C@H](C(C)=O)[C@@H]1S (gas phase, atoms numbered as in the SMILES, hydrogens last)**

bond: length (Å)
- C1-C2: 1.502
- C2=O3: 1.211
- C2-N4: 1.385
- N4-C5: 1.350
- C5#C6: 1.206
- C6-C7: 1.462
- C7-C8: 1.536
- C8-C9: 1.521
- C9-C10: 1.524
- C10-N11: 1.464
- C10-C12: 1.540
- C12-C13: 1.524
- C13-C14: 1.500
- C13=O15: 1.216
- C12-C16: 1.536
- C16-S17: 1.821
- C16-C7: 1.538

angle: value (degrees)
- C1-C2-O3: 124.4
- C1-C2-N4: 115.6
- O3-C2-N4: 120.0
- C2-N4-C5: 125.3
- N4-C5-C6: 179.1
- C5-C6-C7: 177.3
- C6-C7-C8: 109.7
- C6-C7-C16: 111.5
- C8-C7-C16: 109.9
- C7-C8-C9: 111.3
- C8-C9-C10: 111.4
- C9-C10-N11: 114.3
- C9-C10-C12: 112.0
- N11-C10-C12: 109.0